# Conformers (calculated, isolated molecules, atoms numbered as in the SMILES, hydrogens last, machine-learned potential, ±0.4 kJ/mol)

## CS(=O)(=O)[C@@H]1C(=O)NC(=O)[C@H]1c1ccco1

conformer: shape | energy above the lowest (kJ/mol)
1: C1-S2-C5-C6 -67°; C9-C11-C12-C13 -116° | 0.00
2: C1-S2-C5-C6 -67°; C9-C11-C12-C13 -22° | 3.39
3: C1-S2-C5-C6 41°; C9-C11-C12-C13 -117° | 17.63
4: C1-S2-C5-C6 -178°; C9-C11-C12-C13 -8° | 17.68

## CN(C)c1cc(C(N)=O)c(O)o1

1: C1-N2-C4-C5 134°; C5-C6-C7-N8 1°; C6-C7-N8-H20 173°; C6-C10-O11-H22 0°; hydrogen bond O11-H···O9 1.78 Å | 0.00
2: C1-N2-C4-C5 129°; C5-C6-C7-N8 -179°; C6-C7-N8-H20 -2°; C6-C10-O11-H22 168° | 29.89
3: C1-N2-C4-C5 3°; C5-C6-C7-N8 167°; C6-C7-N8-H20 -177°; C6-C10-O11-H22 -7° | 32.22

## CC(C)C(=O)CC(=O)O

1: C1-C2-C4-O5 100°; C2-C4-C6-C7 149°; C4-C6-C7-O8 -154°; C6-C7-O9-H19 -8°; hydrogen bond O9-H···O5 1.76 Å | 0.00
2: C1-C2-C4-O5 -132°; C2-C4-C6-C7 155°; C4-C6-C7-O8 -158°; C6-C7-O9-H19 -7°; hydrogen bond O9-H···O5 1.74 Å | 3.26
3: C1-C2-C4-O5 -33°; C2-C4-C6-C7 -75°; C4-C6-C7-O8 6°; C6-C7-O9-H19 180° | 3.37
4: C1-C2-C4-O5 2°; C2-C4-C6-C7 163°; C4-C6-C7-O8 105°; C6-C7-O9-H19 177° | 5.83
5: C1-C2-C4-O5 22°; C2-C4-C6-C7 100°; C4-C6-C7-O8 135°; C6-C7-O9-H19 180° | 6.82